Calculated tautomers (gas phase, 298.15 K, from a machine-learned potential, ±4 kJ/mol)

tautomer A,tautomer B,ΔH (A to B) (kJ/mol),ΔG (A to B) (kJ/mol),B at equilibrium (%)
O=C(NC1CCOC2CCCCC12)c1cnns1,OC(=NC1CCOC2CCCCC12)c1cnns1,62.0,63.5,<1
O=C(NC1CNCN1)c1nnsc1C(O)c1cncs1,OC(=NC1CNCN1)c1nnsc1C(O)c1cncs1,52.4,53.2,<1
O=C(NC1CNc2ccccc21)c1ccccc1,OC(=NC1CNc2ccccc21)c1ccccc1,48.8,53.2,<1
O=C(NC1CSc2ncnc(B(O)O)c2C1)C1CCCCNC1,OB(O)c1ncnc2c1CC(N=C(O)C1CCCCNC1)CS2,82.4,84.3,<1
O=C(NC1CSc2ncnc(B(O)O)c2C1)C1CCCCNC1,OB(O)c1ncnc2c1CC(NC(O)=C1CCCCNC1)CS2,108.5,107.0,<1